# Enthalpies of isomers, calculated (isolated molecules, 298.15 K, from a machine-learned potential, ±0.5 kcal/mol)

## C7H10ClF3O

isomer	enthalpy above the lowest of these (kcal/mol)
CC(=O)[C@H](CCl)CCC(F)(F)F	0.0
C[C@]1(C(F)(F)F)C[C@@H](CO)[C@@H]1Cl	16.6
C=CC[C@H](Cl)CCOC(F)(F)F	17.3
FC(F)(F)O[C@H](Cl)CC1CCC1	23.0

## C13H12BF3N2O3S

isomer	enthalpy above the lowest of these (kcal/mol)
CS/C=C\c1c(OC(F)(F)F)cc(B(O)O)c2nc(C)ncc12	0.0
CS/C=C/c1c(OC(F)(F)F)cc(B(O)O)c2nc(C)ncc12	0.8

## C8H15N3O3Si

isomer	enthalpy above the lowest of these (kcal/mol)
C[Si](C)(C)c1nonc1CCNC(=O)O	11.0
C[Si](C)(C)N(N)c1ncc(COC=O)o1	0.0